Bond dissociation enthalpies, computed (gas phase, 298.15 K, ±0.02 eV)

C=CC(F)CC(C=C)NC(C)=O:

bond	radicals formed	bond dissociation enthalpy (eV)
C-C	[CH2]C(F)C=C + C=C[CH]NC(C)=O	3.098
C-C	C=C[CH]F + [CH2]C(C=C)NC(C)=O	3.382
C-H	C=C[C](CC(F)C=C)NC(C)=O + [H]	3.566
C-N	C=C[CH]CC(F)C=C + CC([NH])=O	3.571
C-H	C=C[C](F)CC(C=C)NC(C)=O + [H]	3.645
C-C	C=CC(F)CC(C=C)N[C]=O + [CH3]	3.831
C-C	C=CC(F)C[CH]NC(C)=O + [CH]=C	4.025
C-N	C=CC([NH])CC(F)C=C + C[C]=O	4.210
C-H	[CH2]C(=O)NC(C=C)CC(F)C=C + [H]	4.268
C-F	C=C[CH]CC(C=C)NC(C)=O + [F]	4.359
C-H	C=CC(F)[CH]C(C=C)NC(C)=O + [H]	4.381
C-C	[CH]=C + C=CC(C[CH]F)NC(C)=O	4.423
N-H	C=CC(F)CC(C=C)[N]C(C)=O + [H]	4.704
C-H	C=[C]C(CC(F)C=C)NC(C)=O + [H]	4.708
C-H	C=[C]C(F)CC(C=C)NC(C)=O + [H]	4.776
C-H	[CH]=CC(F)CC(C=C)NC(C)=O + [H]	4.836
C-H	[CH]=CC(CC(F)C=C)NC(C)=O + [H]	4.850

C=CC(F)CC(C=C)c1ccc(Cl)cc1:

bond	radicals formed	bond dissociation enthalpy (eV)
C-C	[CH2]C(F)C=C + C=C[CH]c1ccc(Cl)cc1	2.986
C-C	C=C[CH]F + [CH2]C(C=C)c1ccc(Cl)cc1	3.368
C-H	C=C[C](CC(F)C=C)c1ccc(Cl)cc1 + [H]	3.546
C-H	C=C[C](F)CC(C=C)c1ccc(Cl)cc1 + [H]	3.665
C-C	C=CC(F)C[CH]c1ccc(Cl)cc1 + [CH]=C	3.821
C-C	C=C[CH]CC(F)C=C + Clc1cc[c]cc1	3.869
C-Cl	C=CC(F)CC(C=C)c1cc[c]cc1 + [Cl]	4.213
C-F	C=C[CH]CC(C=C)c1ccc(Cl)cc1 + [F]	4.347
C-H	C=CC(F)[CH]C(C=C)c1ccc(Cl)cc1 + [H]	4.393
C-C	[CH]=C + C=CC(C[CH]F)c1ccc(Cl)cc1	4.420
C-H	C=[C]C(CC(F)C=C)c1ccc(Cl)cc1 + [H]	4.684
C-H	C=[C]C(F)CC(C=C)c1ccc(Cl)cc1 + [H]	4.756
C-H	[CH]=CC(CC(F)C=C)c1ccc(Cl)cc1 + [H]	4.798
C-H	[CH]=CC(F)CC(C=C)c1ccc(Cl)cc1 + [H]	4.850
C-H	C=CC(F)CC(C=C)c1[c]cc(Cl)cc1 + [H]	4.877
C-H	C=CC(F)CC(C=C)c1c[c]c(Cl)cc1 + [H]	4.960

C=CC(N)CC(C=C)CC#N:

bond	radicals formed	bond dissociation enthalpy (eV)
C-C	C=C[CH]CC(N)C=C + [CH2]C#N	3.000
C-C	C=C[CH]N + [CH2]C(C=C)CC#N	3.010
C-N	C=C[CH]CC(C=C)CC#N + [NH2]	3.167
C-H	C=C[C](N)CC(C=C)CC#N + [H]	3.316
C-C	[CH2]C(N)C=C + C=C[CH]CC#N	3.346
C-H	C=C[C](CC#N)CC(N)C=C + [H]	3.647
C-H	C=CC(N)CC([CH]C#N)C=C + [H]	4.044
C-C	[CH]=C + C=CC(CC#N)C[CH]N	4.080
C-C	C=CC(N)C[CH]CC#N + [CH]=C	4.308
C-H	C=CC(N)[CH]C(C=C)CC#N + [H]	4.353
N-H	C=CC([NH])CC(C=C)CC#N + [H]	4.393
C-H	C=[C]C(N)CC(C=C)CC#N + [H]	4.683
C-H	C=[C]C(CC#N)CC(N)C=C + [H]	4.717
C-H	[CH]=CC(N)CC(C=C)CC#N + [H]	4.805
C-H	[CH]=CC(CC#N)CC(N)C=C + [H]	4.842
C-C	[CH2]C(C=C)CC(N)C=C + [C]#N	5.294